**Enthalpies of homolysis of NC(=O)N1CCC(F)C1, calculated (gas phase, 298.15 K, machine-learned potential, ±2 kJ/mol)**

| bond | radicals formed | enthalpy of homolysis (kJ/mol) |
| --- | --- | --- |
| C-N | [NH2] + O=[C]N1CCC(F)C1 | 405 |
| C-N | N[C]=O + FC1CC[N]C1 | 371 |
| C-F | NC(=O)N1C[CH]CC1 + [F] | 476 |
| N-H | [NH]C(=O)N1CCC(F)C1 + [H] | 450 |
| C-H | NC(=O)N1[CH]CC(F)C1 + [H] | 383 |
| C-H | NC(=O)N1C[CH]C(F)C1 + [H] | 419 |
| C-H | NC(=O)N1CC[C](F)C1 + [H] | 422 |
| C-H | NC(=O)N1[CH]C(F)CC1 + [H] | 379 |